# Conformers, calculated (gas phase, atoms numbered as in the SMILES, hydrogens last, ±0.4 kJ/mol)

## CC(=O)[C@H]1C[C@H](C(N)=O)OC1=O

| conformer | shape | relative energy (kJ/mol) |
| --- | --- | --- |
| 1 | C1-C2-C4-C5 167°; C5-C6-C7-N8 -119°; C6-C7-N8-H20 -5° | 0.00 |
| 2 | C1-C2-C4-C5 166°; C5-C6-C7-N8 -125°; C6-C7-N8-H20 -174° | 0.31 |

## CC(=O)[C@H]1C[C@@H](C(N)=O)OC1=O

| conformer | shape | relative energy (kJ/mol) |
| --- | --- | --- |
| 1 | C1-C2-C4-C5 168°; C5-C6-C7-N8 111°; C6-C7-N8-H20 179° | 0.00 |
| 2 | C1-C2-C4-C5 165°; C5-C6-C7-N8 125°; C6-C7-N8-H20 -177° | 0.28 |
| 3 | C1-C2-C4-C5 -80°; C5-C6-C7-N8 115°; C6-C7-N8-H20 7° | 7.72 |
| 4 | C1-C2-C4-C5 158°; C5-C6-C7-N8 55°; C6-C7-N8-H20 -13°; hydrogen bond N8-H···O3 2.01 Å | 8.49 |